# Computed reaction enthalpies from bond strengths (gas phase, 298.15 K, bond dissociation enthalpies in kJ/mol, machine-learned potential, ±2 kJ/mol)

CC(=O)N(C)CBr + S -> CN(CBr)C(=O)CS + [H][H]
Broken: C-H in CC(=O)N(C)CBr 414.6, S-H in S 380.5
Formed: C-S in CN(CBr)C(=O)CS 295.1, H-H in [H][H] 435.4
ΔH = 795.1 - 730.5 = 64.6 kJ/mol

COC(=O)CCC(C)S + CCl -> CCC(=O)OC + CC(S)CCl
Broken: C-C in COC(=O)CCC(C)S 360.0, C-Cl in CCl 349.7
Formed: C-C in CCC(=O)OC 362.2, C-Cl in CC(S)CCl 352.2
ΔH = 709.7 - 714.4 = -4.7 kJ/mol

C=CC1CC(Cc2ccccc2)OC1=O + CCl -> C=CC + O=C1OC(Cc2ccccc2)CC1Cl
Broken: C-C in C=CC1CC(Cc2ccccc2)OC1=O 398.8, C-Cl in CCl 349.7
Formed: C-C in C=CC 423.0, C-Cl in O=C1OC(Cc2ccccc2)CC1Cl 317.5
ΔH = 748.5 - 740.5 = 8.0 kJ/mol

C=Cc1cscc1OC + Cl -> C=Cc1cscc1Cl + CO
Broken: C-O in C=Cc1cscc1OC 427.5, Cl-H in Cl 431.1
Formed: C-Cl in C=Cc1cscc1Cl 405.1, O-H in CO 438.1
ΔH = 858.6 - 843.2 = 15.4 kJ/mol